A relaxed molecule: calculated positions (Å); atoms in the order of the SMILES, hydrogens last

N=C(F)CCN

13
N=C(F)CCN
N -0.066 -2.179 -0.332
C -0.305 -1.216 0.433
F 0.035 -1.244 1.748
C -0.928 0.080 0.057
C 0.079 1.237 0.136
N 1.218 1.142 -0.762
H 0.384 -2.941 0.169
H -1.759 0.274 0.737
H -1.316 -0.019 -0.954
H -0.451 2.163 -0.082
H 0.454 1.319 1.156
H 1.750 0.302 -0.582
H 0.906 1.081 -1.723

Bonds of each atom but hydrogen, with their lengths:
N1: C2 1.253, H7 1.017
C2: N1 1.253, F3 1.359, C4 1.486
F3: C2 1.359
C4: C2 1.486, C5 1.536, H8 1.091, H9 1.087
C5: C4 1.536, N6 1.454, H10 1.089, H11 1.090
N6: C5 1.454, H12 1.010, H13 1.012

Double bond: N1=C2

Angles: N1–C2–F3 122°, N1–C2–C4 127°, F3–C2–C4 112°, C2–C4–C5 112°, C4–C5–N6 116°